Conformers, computed (isolated molecules, atoms numbered as in the SMILES, hydrogens last, machine-learned potential, ±0.4 kJ/mol)

**COCNC(=O)COC**

conformer,shape,energy above the lowest (kJ/mol)
1,C1-O2-C3-N4 -69°; O2-C3-N4-C5 102°; C3-N4-C5-O6 1°; N4-C5-C7-O8 3°; C5-C7-O8-C9 -178°,0.00
2,C1-O2-C3-N4 -70°; O2-C3-N4-C5 100°; C3-N4-C5-O6 3°; N4-C5-C7-O8 -16°; C5-C7-O8-C9 -83°,2.66
3,C1-O2-C3-N4 176°; O2-C3-N4-C5 -93°; C3-N4-C5-O6 -9°; N4-C5-C7-O8 -4°; C5-C7-O8-C9 -180°,8.01
4,C1-O2-C3-N4 178°; O2-C3-N4-C5 169°; C3-N4-C5-O6 1°; N4-C5-C7-O8 -17°; C5-C7-O8-C9 -82°,18.03

**COCNC(=O)COOC**

conformer,shape,energy above the lowest (kJ/mol)
1,C1-O2-C3-N4 -67°; O2-C3-N4-C5 101°; C3-N4-C5-O6 9°; N4-C5-C7-O8 14°; C5-C7-O8-O9 70°,0.00
2,C1-O2-C3-N4 68°; O2-C3-N4-C5 -100°; C3-N4-C5-O6 -7°; N4-C5-C7-O8 -12°; C5-C7-O8-O9 -71°,0.10
3,C1-O2-C3-N4 70°; O2-C3-N4-C5 -103°; C3-N4-C5-O6 1°; N4-C5-C7-O8 9°; C5-C7-O8-O9 73°,1.10
4,C1-O2-C3-N4 69°; O2-C3-N4-C5 -104°; C3-N4-C5-O6 1°; N4-C5-C7-O8 8°; C5-C7-O8-O9 73°,1.20
5,C1-O2-C3-N4 -70°; O2-C3-N4-C5 101°; C3-N4-C5-O6 1°; N4-C5-C7-O8 -17°; C5-C7-O8-O9 167°,9.40

**COCNC(=O)Cc1ccc(N)cc1**

conformer,shape,energy above the lowest (kJ/mol)
1,C1-O2-C3-N4 69°; O2-C3-N4-C5 -101°; C3-N4-C5-O6 -3°; N4-C5-C7-C8 -9°; C5-C7-C8-C9 96°,0.00
2,C1-O2-C3-N4 -70°; O2-C3-N4-C5 102°; C3-N4-C5-O6 3°; N4-C5-C7-C8 5°; C5-C7-C8-C9 89°,0.17
3,C1-O2-C3-N4 69°; O2-C3-N4-C5 -102°; C3-N4-C5-O6 -4°; N4-C5-C7-C8 -17°; C5-C7-C8-C9 -83°,0.21
4,C1-O2-C3-N4 68°; O2-C3-N4-C5 -98°; C3-N4-C5-O6 -11°; N4-C5-C7-C8 -81°; C5-C7-C8-C9 111°,2.74